# Reaction enthalpies from bond strengths (calculated, gas phase, 298.15 K, bond dissociation enthalpies in kcal/mol, machine-learned potential, ±0.5 kcal/mol)

C=CCC(C)OS(C)(=O)=O + Cl -> C=CCC(Cl)OS(C)(=O)=O + C
Broken: C-C in C=CCC(C)OS(C)(=O)=O 92.2, Cl-H in Cl 103.0
Formed: C-Cl in C=CCC(Cl)OS(C)(=O)=O 86.2, C-H in C 104.7
ΔH = 195.2 - 190.9 = 4.3 kcal/mol

CC(=O)NCCOS(C)(=O)=O + ClCl -> Cl + CC(=O)NC(Cl)COS(C)(=O)=O
Broken: H-C in CC(=O)NCCOS(C)(=O)=O 92.3, Cl-Cl in ClCl 57.8
Formed: H-Cl in Cl 103.0, C-Cl in CC(=O)NC(Cl)COS(C)(=O)=O 76.0
ΔH = 150.1 - 179.0 = -28.9 kcal/mol

CC(C)C(C)OS(C)(=O)=O + S -> CS + CC(C)COS(C)(=O)=O
Broken: C-C in CC(C)C(C)OS(C)(=O)=O 91.6, S-H in S 90.9
Formed: C-S in CS 74.4, C-H in CC(C)COS(C)(=O)=O 100.1
ΔH = 182.5 - 174.5 = 8.0 kcal/mol

CC(C)OS(C)(=O)=O + F -> CF + CCOS(C)(=O)=O
Broken: C-C in CC(C)OS(C)(=O)=O 90.1, F-H in F 136.3
Formed: C-F in CF 110.3, C-H in CCOS(C)(=O)=O 98.1
ΔH = 226.4 - 208.4 = 18.0 kcal/mol